Conformers, computed (isolated molecules, atoms numbered as in the SMILES, hydrogens last, machine-learned potential, ±0.1 kcal/mol):

**O=[N+]([O-])[C@@H](OB(O)c1cc[nH]n1)[C@H]1CCCc2ccccc2CC1**

| conformer | shape | ΔE (kcal/mol) |
| --- | --- | --- |
| 1 | O1-N2-C4-O5 -165°; N2-C4-O5-B6 -80°; C4-O5-B6-O7 27°; O5-B6-O7-H26 20°; O5-B6-C8-C9 -172°; hydrogen bond O7-H···O3 2.06 Å | 0.00 |
| 2 | O1-N2-C4-O5 -37°; N2-C4-O5-B6 -147°; C4-O5-B6-O7 3°; O5-B6-O7-H26 -1°; O5-B6-C8-C9 -173° | 2.90 |

**CC(=O)CC(=N)CN**

| conformer | shape | ΔE (kcal/mol) |
| --- | --- | --- |
| 1 | C1-C2-C4-C5 -89°; C2-C4-C5-N6 90°; C4-C5-C7-N8 169°; C5-C7-N8-H17 -86°; hydrogen bond N6-H···N8 2.23 Å | 0.00 |
| 2 | C1-C2-C4-C5 -90°; C2-C4-C5-N6 92°; C4-C5-C7-N8 -179°; C5-C7-N8-H17 89°; hydrogen bond N6-H···N8 2.22 Å | 0.23 |
| 3 | C1-C2-C4-C5 -137°; C2-C4-C5-N6 98°; C4-C5-C7-N8 170°; C5-C7-N8-H17 158°; hydrogen bond N6-H···N8 2.22 Å | 1.08 |

**C/C(=C\C(F)F)P(C)C**

| conformer | shape | ΔE (kcal/mol) |
| --- | --- | --- |
| 1 | C2-C3-C4-F5 54°; C1-C2-P7-C8 -163° | 0.00 |
| 2 | C2-C3-C4-F5 -58°; C1-C2-P7-C8 -65° | 0.47 |
| 3 | C2-C3-C4-F5 -117°; C1-C2-P7-C8 129° | 1.37 |

**Cc1ccc(CNC(=O)[C@@H](N)C(=O)O)cc1**

| conformer | shape | ΔE (kcal/mol) |
| --- | --- | --- |
| 1 | C4-C5-C6-N7 106°; C5-C6-N7-C8 95°; C6-N7-C8-O9 5°; N7-C8-C10-N11 4°; C8-C10-N11-H26 128°; hydrogen bond N7-H···N11 2.13 Å; hydrogen bond N11-H···O13 2.13 Å; hydrogen bond O14-H···O9 1.73 Å | 0.00 |
| 2 | C4-C5-C6-N7 71°; C5-C6-N7-C8 -96°; C6-N7-C8-O9 -3°; N7-C8-C10-N11 1°; C8-C10-N11-H26 -115°; hydrogen bond N7-H···N11 2.12 Å; hydrogen bond N11-H···O13 2.14 Å; hydrogen bond O14-H···O9 1.74 Å | 0.05 |
| 3 | C4-C5-C6-N7 102°; C5-C6-N7-C8 95°; C6-N7-C8-O9 1°; N7-C8-C10-N11 -167°; C8-C10-N11-H26 -126°; hydrogen bond N7-H···O13 2.06 Å; hydrogen bond N11-H···O9 2.06 Å; hydrogen bond O14-H···N11 1.86 Å | 0.77 |
| 4 | C4-C5-C6-N7 102°; C5-C6-N7-C8 159°; C6-N7-C8-O9 -5°; N7-C8-C10-N11 -172°; C8-C10-N11-H26 -124°; hydrogen bond N7-H···O13 2.07 Å; hydrogen bond N11-H···O9 2.06 Å; hydrogen bond O14-H···N11 1.86 Å | 1.25 |
| 5 | C4-C5-C6-N7 75°; C5-C6-N7-C8 -92°; C6-N7-C8-O9 -4°; N7-C8-C10-N11 17°; C8-C10-N11-H26 85° | 5.15 |